# Conformers (calculated, gas phase, atoms numbered as in the SMILES, hydrogens last, ±0.004 eV)

## N[C@@](O)(CCCl)OC(F)(F)F

| conformer | shape | energy above the lowest (eV) |
| --- | --- | --- |
| 1 | H12-N1-C2-O3 73°; N1-C2-O3-H14 15°; N1-C2-C4-C5 74°; C2-C4-C5-Cl6 -74°; N1-C2-O7-C8 79° | 0.000 |
| 2 | H12-N1-C2-O3 157°; N1-C2-O3-H14 -34°; N1-C2-C4-C5 -73°; C2-C4-C5-Cl6 71°; N1-C2-O7-C8 141° | 0.002 |
| 3 | H12-N1-C2-O3 163°; N1-C2-O3-H14 -35°; N1-C2-C4-C5 73°; C2-C4-C5-Cl6 -70°; N1-C2-O7-C8 150° | 0.016 |
| 4 | H12-N1-C2-O3 171°; N1-C2-O3-H14 -39°; N1-C2-C4-C5 -71°; C2-C4-C5-Cl6 73°; N1-C2-O7-C8 -82° | 0.059 |
| 5 | H12-N1-C2-O3 174°; N1-C2-O3-H14 -44°; N1-C2-C4-C5 -172°; C2-C4-C5-Cl6 -179°; N1-C2-O7-C8 -78° | 0.063 |

## C#CC[C@@H](C(=O)O)[Si](C)(C)C

| conformer | shape | energy above the lowest (eV) |
| --- | --- | --- |
| 1 | C2-C3-C4-C5 62°; C3-C4-C5-O6 -146°; C4-C5-O7-H16 179°; C3-C4-Si8-C9 -55° | 0.000 |
| 2 | C2-C3-C4-C5 -73°; C3-C4-C5-O6 10°; C4-C5-O7-H16 -180°; C3-C4-Si8-C9 -89° | 0.001 |
| 3 | C2-C3-C4-C5 162°; C3-C4-C5-O6 -149°; C4-C5-O7-H16 179°; C3-C4-Si8-C9 -58° | 0.027 |
| 4 | C2-C3-C4-C5 -75°; C3-C4-C5-O6 -169°; C4-C5-O7-H16 178°; C3-C4-Si8-C9 152° | 0.033 |
| 5 | C2-C3-C4-C5 -69°; C3-C4-C5-O6 -147°; C4-C5-O7-H16 2°; C3-C4-Si8-C9 154° | 0.114 |

## OCC[C@@H]1CCC[C@@H](/N=C/c2nncs2)C1

| conformer | shape | energy above the lowest (eV) |
| --- | --- | --- |
| 1 | H17-O1-C2-C3 177°; O1-C2-C3-C4 54°; C2-C3-C4-C5 178°; C7-C8-N9-C10 -122°; N9-C10-C11-N12 180°; C3 on C4 axial; N9 on C8 equatorial | 0.000 |
| 2 | H17-O1-C2-C3 -63°; O1-C2-C3-C4 -55°; C2-C3-C4-C5 -61°; C7-C8-N9-C10 -120°; N9-C10-C11-N12 -180°; C3 on C4 axial; N9 on C8 equatorial | 0.016 |
| 3 | H17-O1-C2-C3 176°; O1-C2-C3-C4 170°; C2-C3-C4-C5 -179°; C7-C8-N9-C10 -122°; N9-C10-C11-N12 179°; C3 on C4 axial; N9 on C8 equatorial | 0.024 |
| 4 | H17-O1-C2-C3 -180°; O1-C2-C3-C4 -176°; C2-C3-C4-C5 -67°; C7-C8-N9-C10 -120°; N9-C10-C11-N12 179°; C3 on C4 axial; N9 on C8 equatorial | 0.027 |
| 5 | H17-O1-C2-C3 177°; O1-C2-C3-C4 82°; C2-C3-C4-C5 -60°; C7-C8-N9-C10 -118°; N9-C10-C11-N12 -180°; C3 on C4 axial; N9 on C8 equatorial | 0.035 |

## OCC[C@@H]1CCC[C@H](/N=C/c2nncs2)C1

| conformer | shape | energy above the lowest (eV) |
| --- | --- | --- |
| 1 | H17-O1-C2-C3 -67°; O1-C2-C3-C4 62°; C2-C3-C4-C5 -175°; C7-C8-N9-C10 120°; N9-C10-C11-N12 -179°; C3 on C4 equatorial; N9 on C8 equatorial | 0.000 |
| 2 | H17-O1-C2-C3 -177°; O1-C2-C3-C4 -174°; C2-C3-C4-C5 -63°; C7-C8-N9-C10 121°; N9-C10-C11-N12 -180°; C3 on C4 equatorial; N9 on C8 equatorial | 0.004 |
| 3 | H17-O1-C2-C3 58°; O1-C2-C3-C4 -180°; C2-C3-C4-C5 -64°; C7-C8-N9-C10 120°; N9-C10-C11-N12 180°; C3 on C4 equatorial; N9 on C8 equatorial | 0.005 |
| 4 | H17-O1-C2-C3 64°; O1-C2-C3-C4 173°; C2-C3-C4-C5 -171°; C7-C8-N9-C10 121°; N9-C10-C11-N12 179°; C3 on C4 equatorial; N9 on C8 equatorial | 0.011 |
| 5 | H17-O1-C2-C3 79°; O1-C2-C3-C4 -64°; C2-C3-C4-C5 82°; C7-C8-N9-C10 118°; N9-C10-C11-N12 -180°; C3 on C4 equatorial; N9 on C8 equatorial | 0.096 |

## OB(O)CSSCB(O)O

| conformer | shape | energy above the lowest (eV) |
| --- | --- | --- |
| 1 | H11-O1-B2-O3 1°; O1-B2-O3-H12 179°; O1-B2-C4-S5 -135°; B2-C4-S5-S6 -131°; C4-S5-S6-C7 80°; hydrogen bond O3-H···O9 1.96 Å | 0.000 |
| 2 | H11-O1-B2-O3 -178°; O1-B2-O3-H12 0°; O1-B2-C4-S5 -79°; B2-C4-S5-S6 151°; C4-S5-S6-C7 -95°; hydrogen bond O1-H···O10 1.98 Å | 0.050 |
| 3 | H11-O1-B2-O3 -179°; O1-B2-O3-H12 0°; O1-B2-C4-S5 -79°; B2-C4-S5-S6 150°; C4-S5-S6-C7 -91°; hydrogen bond O1-H···O10 1.96 Å | 0.091 |

## CSc1c[nH]c(NO[C@@H](C)OC(C)C)c1CO

| conformer | shape | energy above the lowest (eV) |
| --- | --- | --- |
| 1 | C1-S2-C3-C4 97°; N5-C6-N7-O8 -58°; C6-N7-O8-C9 117°; N7-O8-C9-C10 169°; O8-C9-O11-C12 140°; hydrogen bond N5-H···O11 2.02 Å; hydrogen bond N7-H···O17 2.07 Å | 0.000 |
| 2 | C1-S2-C3-C4 -110°; N5-C6-N7-O8 31°; C6-N7-O8-C9 99°; N7-O8-C9-C10 168°; O8-C9-O11-C12 105° | 0.081 |
| 3 | C1-S2-C3-C4 -101°; N5-C6-N7-O8 93°; C6-N7-O8-C9 -161°; N7-O8-C9-C10 178°; O8-C9-O11-C12 115° | 0.098 |
| 4 | C1-S2-C3-C4 109°; N5-C6-N7-O8 -98°; C6-N7-O8-C9 -158°; N7-O8-C9-C10 172°; O8-C9-O11-C12 147° | 0.146 |
| 5 | C1-S2-C3-C4 -87°; N5-C6-N7-O8 -110°; C6-N7-O8-C9 109°; N7-O8-C9-C10 82°; O8-C9-O11-C12 67° | 0.151 |